Geometry (calculated, gas phase, Å, at the energy minimum):

23
C6H12NO3P
H 0.46 -1.06 -0.72
C -0.03 -0.28 -0.13
O -1.41 -1.84 -2.16
H 1.15 1.75 1.84
N -1.48 -0.31 -0.23
C 2.25 -0.88 1.43
H 2.71 -0.08 0.86
H -0.33 -0.11 -2.76
H 2.42 -1.83 0.92
O -0.39 2.05 -0.58
C -2.01 -0.74 -1.49
H -0.53 1.49 2.38
P 0.46 -0.62 1.65
H -1.24 1.63 -0.34
H -3.10 -0.77 -1.48
H 2.71 -0.94 2.42
H -1.90 -0.40 -3.66
C 0.51 1.06 -0.59
H -1.88 -0.88 0.51
O 1.66 1.25 -0.90
C -1.32 -0.53 -2.75
H 0.81 0.98 3.40
C 0.48 1.07 2.37
SMILES: CP(C)[C@@H](N[C@H]1CO1)C(=O)O

22
C5H12NO3P
H -0.96 2.91 -1.71
H 1.35 0.71 3.17
C -1.18 1.92 -1.30
C 0.02 -0.96 -1.40
H -0.03 -2.03 1.81
H -0.44 -2.70 -1.86
C 0.67 0.77 2.31
P 1.38 -0.21 0.93
H -0.99 -0.11 0.27
H -1.14 0.92 -2.97
O 0.56 -0.75 -2.46
N 0.03 1.41 -0.72
O -0.55 -2.13 -1.09
C 1.02 -1.90 1.56
H 0.81 1.50 -1.36
C -0.05 0.04 -0.26
H 1.63 -2.05 2.46
H 1.31 -2.65 0.83
H 0.60 1.81 2.01
O -1.79 1.09 -2.29
H -1.94 2.01 -0.52
H -0.31 0.40 2.61
SMILES: CP(C)[C@@H](NCO)C(=O)O

23
C6H12NO3P
C 0.89 -1.35 1.30
H -2.10 -0.44 -1.80
H 0.11 2.76 -2.04
N 0.02 0.54 -0.06
H -0.56 -2.91 1.86
C 1.00 0.12 0.89
C -1.14 -0.77 -2.21
C -0.38 -2.06 1.22
C 0.88 0.95 2.15
H 1.64 -1.69 2.00
H -0.79 0.99 0.34
C -0.54 1.93 -2.30
O 1.92 0.74 2.98
H 2.00 0.26 0.48
H -1.21 -0.81 -3.29
H -0.91 -1.77 -1.84
H -1.26 -1.53 0.86
H -1.52 2.09 -1.84
H 1.76 1.27 3.77
O -0.04 1.68 2.42
P 0.23 0.36 -1.73
H -0.65 1.90 -3.38
O 0.63 -2.25 0.23
SMILES: CP(C)N[C@@H](C(=O)O)[C@H]1CO1